Bonds broken and formed, computed (isolated molecules, 298.15 K, bond dissociation enthalpies in kJ/mol, ±2 kJ/mol)

N#Cc1ccc(C(F)(F)F)nn1 + ammonia (N) → N#Cc1ccc(N)nn1 + fluoroform (FC(F)F)
Broken: C-C in N#Cc1ccc(C(F)(F)F)nn1 432.6, N-H in ammonia (N) 448.6
Formed: C-N in N#Cc1ccc(N)nn1 456.2, C-H in fluoroform (FC(F)F) 446.1
ΔH = 881.2 - 902.3 = -21.1 kJ/mol

NC(=O)C1CCN(C(F)(F)F)CC1 + hydrogen peroxide (OO) → hydroxylamine (NO) + O=C(O)C1CCN(C(F)(F)F)CC1
Broken: N-C in NC(=O)C1CCN(C(F)(F)F)CC1 412.7, O-O in hydrogen peroxide (OO) 209.5
Formed: N-O in hydroxylamine (NO) 265.9, C-O in O=C(O)C1CCN(C(F)(F)F)CC1 458.2
ΔH = 622.2 - 724.1 = -101.9 kJ/mol